Calculated isomers (isolated molecules, 298.15 K)

**C11H18 (±0.9 kJ/mol)**

isomer: ΔH relative to the lowest isomer listed (kJ/mol)
C=CC/C=C\C(=C)C(C)(C)C: 2.7
C=CC/C=C/C(=C)C(C)(C)C: 0.0

**C11H21NO3 (±1 kJ/mol)**

CN[C@H]1CCO[C@@H](C(=O)OC(C)C)CC1: 7.6
CN[C@H]1CCO[C@H](C(=O)OC(C)C)CC1: 0.0

**C16H16N4O4 (±4 kJ/mol)**

O=C(Cc1ccncn1)c1ccncc1COC1([N+](=O)[O-])CCC1: 260.5
CNc1ccccc1C/C(=N\OC(=O)Nc1ccccc1)[N+](=O)[O-]: 254.9
O=C(Nc1nccc([N+](=O)[O-])n1)[C@H]1CCc2ccccc2COC1: 138.4
COC(=O)[C@H]1[C@H](/C=N/O)[C@H]1NC(=O)c1nccc2ncc(C)cc12: 24.1
COC(=O)c1cc(COc2noc3ccccc23)cc(NCN)n1: 0.0

**C9H15NO5S (±3 kJ/mol)**

C[C@H]1O[C@H](NO)[C@@]2(C(=O)O)CCCO[C@H]2S1: 51.3
C=CCS(=O)(=O)[C@H]1CCOCN1C(=O)OC: 0.0

**C13H17N7O3S (±1.4 kJ/mol)**

N[C@H]1CCC[C@]1(Cc1ccccc1S(N)(=O)=O)/N=N/c1nnno1: 11.1
N[C@H]1CCC[C@@]1(Cc1ccccc1S(N)(=O)=O)/N=N/c1nnno1: 0.0

**C6H15NO (±1.5 kJ/mol)**

COC[C@H](C)N(C)C: 60.4
C[C@H](CO)CN(C)C: 0.0

**C17H26N2O2 (±1.3 kJ/mol)**

CCOC#Cc1cn(CC)nc1C[C@H]1CCC[C@@H](C)OC1: 2.9
CCOC#Cc1cn(CC)nc1C[C@H]1CCC[C@H](C)OC1: 0.0

**C20H31N3O (±1.4 kJ/mol)**

CN[C@H]1CC[C@H](C#N)[C@]2(O[C@@H]3CCC[C@@H]3C)CC[C@@H](C#N)C[C@@H]2C1: 14.6
CN[C@H]1CC[C@H](C#N)[C@]2(O[C@H]3CCC[C@H]3C)CC[C@@H](C#N)C[C@@H]2C1: 14.3
CN[C@H]1CC[C@@H](C#N)[C@]2(O[C@H]3CCC[C@@H]3C)CC[C@H](C#N)C[C@H]2C1: 3.0
CN[C@H]1CC[C@H](C#N)[C@]2(O[C@H]3CCC[C@@H]3C)CC[C@H](C#N)C[C@H]2C1: 0.0